# Geometry of C[Si](C)(C)Oc1nc(Cl)cc(C(=O)OC=O)n1, C9H11ClN2O4Si, calculated (isolated molecules, Å, at the energy minimum)

Rotational constants (GHz): 0.354, 0.323, 0.179

28
C[Si](C)(C)Oc1nc(Cl)cc(C(=O)OC=O)n1 C9H11ClN2O4Si
Cl -3.758 -0.945 -3.470
H 2.065 -0.400 0.113
C 0.167 -2.904 2.595
C -1.199 -0.860 -0.618
H -1.087 0.137 2.868
H 2.759 -1.345 1.435
O -0.206 3.051 -2.899
C 1.961 -1.317 0.690
Si 0.311 -1.393 1.533
N -2.197 -1.261 -1.420
H 0.605 0.223 3.351
H 0.356 -3.809 2.017
H 2.102 -2.169 0.023
H -2.059 1.380 -3.509
C -0.063 0.149 2.491
C -2.481 -0.461 -2.422
C 1.714 3.591 -1.087
C -0.811 1.038 -1.780
O -0.911 -1.664 0.382
C -1.816 0.738 -2.679
N -0.489 0.260 -0.748
C -0.034 2.304 -1.978
O 2.489 3.823 -0.219
H -0.829 -2.985 3.032
H 0.891 -2.868 3.410
H 0.073 1.037 1.876
O 0.878 2.492 -0.983
H 1.571 4.158 -2.006